# Calculated conformers of CP(C)c1cnc(P(C)C)cn1 (isolated molecules, atoms numbered as in the SMILES, hydrogens last, ±0.1 kcal/mol)

conformer: shape | energy above the lowest (kcal/mol)
- 1: C1-P2-C4-C5 -130°; N6-C7-P8-C9 49° | 0.00
- 2: C1-P2-C4-C5 -130°; N6-C7-P8-C9 -40° | 0.38
- 3: C1-P2-C4-C5 -73°; N6-C7-P8-C9 52° | 0.41
- 4: C1-P2-C4-C5 -130°; N6-C7-P8-C9 -129° | 2.88